Giraffe cut from germanium, Ge68H88, heated, 1.5 ps at each temperature, computed

| temperature (K) | bonds left from before heating | pieces | outcome |
| --- | --- | --- | --- |
| 300 | 100% | 1 | holds its shape |
| 700 | 100% | 1 | holds its shape |
| 1100 | 100% | 1 | holds its shape |
| 1600 | 100% | 1 | holds its shape |
| 2200 | 94% | 2 | loses a piece |

Pieces at the end of 2200 K: Ge68H86 and H2